Effects of one substituent, computed (gas phase, 298.15 K, from a machine-learned potential, ±0.6 kcal/mol)

**Bond dissociation enthalpy**

{"substituent": "methoxycarbonyl", "molecule": "COC(=O)c1cccc2cc(C=O)[nH]c12", "product": "COC(=O)c1cc[c]c2cc(C=O)[nH]c12 + [H]", "bond_dissociation_enthalpy_kcal_per_mol": 113.3}
{"substituent": "aminomethyl", "molecule": "NCc1cccc2cc(C=O)[nH]c12", "product": "NCc1cc[c]c2cc(C=O)[nH]c12 + [H]", "bond_dissociation_enthalpy_kcal_per_mol": 113.4}
{"substituent": "hydroxymethyl", "molecule": "O=Cc1cc2cccc(CO)c2[nH]1", "product": "O=Cc1cc2[c]ccc(CO)c2[nH]1 + [H]", "bond_dissociation_enthalpy_kcal_per_mol": 113.5}
{"substituent": "isopropyl", "molecule": "CC(C)c1cccc2cc(C=O)[nH]c12", "product": "CC(C)c1cc[c]c2cc(C=O)[nH]c12 + [H]", "bond_dissociation_enthalpy_kcal_per_mol": 113.6}
{"substituent": "phenyl", "molecule": "O=Cc1cc2cccc(-c3ccccc3)c2[nH]1", "product": "O=Cc1cc2[c]ccc(-c3ccccc3)c2[nH]1 + [H]", "bond_dissociation_enthalpy_kcal_per_mol": 113.6}
{"substituent": "tert-butyl", "molecule": "CC(C)(C)c1cccc2cc(C=O)[nH]c12", "product": "CC(C)(C)c1cc[c]c2cc(C=O)[nH]c12 + [H]", "bond_dissociation_enthalpy_kcal_per_mol": 113.6}
{"substituent": "vinyl", "molecule": "C=Cc1cccc2cc(C=O)[nH]c12", "product": "C=Cc1cc[c]c2cc(C=O)[nH]c12 + [H]", "bond_dissociation_enthalpy_kcal_per_mol": 113.7}
{"substituent": "nitro", "molecule": "O=Cc1cc2cccc([N+](=O)[O-])c2[nH]1", "product": "O=Cc1cc2[c]ccc([N+](=O)[O-])c2[nH]1 + [H]", "bond_dissociation_enthalpy_kcal_per_mol": 113.8}
{"substituent": "bromo", "molecule": "O=Cc1cc2cccc(Br)c2[nH]1", "product": "O=Cc1cc2[c]ccc(Br)c2[nH]1 + [H]", "bond_dissociation_enthalpy_kcal_per_mol": 113.9}
{"substituent": "dimethylamino", "molecule": "CN(C)c1cccc2cc(C=O)[nH]c12", "product": "CN(C)c1cc[c]c2cc(C=O)[nH]c12 + [H]", "bond_dissociation_enthalpy_kcal_per_mol": 114.0}
{"substituent": "chloro", "molecule": "O=Cc1cc2cccc(Cl)c2[nH]1", "product": "O=Cc1cc2[c]ccc(Cl)c2[nH]1 + [H]", "bond_dissociation_enthalpy_kcal_per_mol": 114.0}
{"substituent": "acetoxy", "molecule": "CC(=O)Oc1cccc2cc(C=O)[nH]c12", "product": "CC(=O)Oc1cc[c]c2cc(C=O)[nH]c12 + [H]", "bond_dissociation_enthalpy_kcal_per_mol": 114.0}

{"substituent": "carbamoyl", "molecule": "CC(C)CC(=O)c1cccc(C(N)=O)c1", "product": "CC(C)CC(=O)c1[c]c(C(N)=O)ccc1 + [H]", "bond_dissociation_enthalpy_kcal_per_mol": 110.4}
{"substituent": "cyclopropyl", "molecule": "CC(C)CC(=O)c1cccc(C2CC2)c1", "product": "CC(C)CC(=O)c1[c]c(C2CC2)ccc1 + [H]", "bond_dissociation_enthalpy_kcal_per_mol": 110.9}
{"substituent": "isopropyl", "molecule": "CC(C)CC(=O)c1cccc(C(C)C)c1", "product": "CC(C)CC(=O)c1[c]c(C(C)C)ccc1 + [H]", "bond_dissociation_enthalpy_kcal_per_mol": 111.0}
{"substituent": "acetyl", "molecule": "CC(=O)c1cccc(C(=O)CC(C)C)c1", "product": "CC(=O)c1[c]c(C(=O)CC(C)C)ccc1 + [H]", "bond_dissociation_enthalpy_kcal_per_mol": 111.1}
{"substituent": "acetoxy", "molecule": "CC(=O)Oc1cccc(C(=O)CC(C)C)c1", "product": "CC(=O)Oc1[c]c(C(=O)CC(C)C)ccc1 + [H]", "bond_dissociation_enthalpy_kcal_per_mol": 111.9}
{"substituent": "hydroxymethyl", "molecule": "CC(C)CC(=O)c1cccc(CO)c1", "product": "CC(C)CC(=O)c1[c]c(CO)ccc1 + [H]", "bond_dissociation_enthalpy_kcal_per_mol": 112.2}
{"substituent": "amino", "molecule": "CC(C)CC(=O)c1cccc(N)c1", "product": "CC(C)CC(=O)c1[c]c(N)ccc1 + [H]", "bond_dissociation_enthalpy_kcal_per_mol": 112.7}
{"substituent": "methoxycarbonyl", "molecule": "COC(=O)c1cccc(C(=O)CC(C)C)c1", "product": "COC(=O)c1[c]c(C(=O)CC(C)C)ccc1 + [H]", "bond_dissociation_enthalpy_kcal_per_mol": 112.7}
{"substituent": "bromo", "molecule": "CC(C)CC(=O)c1cccc(Br)c1", "product": "CC(C)CC(=O)c1[c]c(Br)ccc1 + [H]", "bond_dissociation_enthalpy_kcal_per_mol": 112.9}
{"substituent": "trifluoromethyl", "molecule": "CC(C)CC(=O)c1cccc(C(F)(F)F)c1", "product": "CC(C)CC(=O)c1[c]c(C(F)(F)F)ccc1 + [H]", "bond_dissociation_enthalpy_kcal_per_mol": 113.0}
{"substituent": "cyano", "molecule": "CC(C)CC(=O)c1cccc(C#N)c1", "product": "CC(C)CC(=O)c1[c]c(C#N)ccc1 + [H]", "bond_dissociation_enthalpy_kcal_per_mol": 113.4}
{"substituent": "nitro", "molecule": "CC(C)CC(=O)c1cccc([N+](=O)[O-])c1", "product": "CC(C)CC(=O)c1[c]c([N+](=O)[O-])ccc1 + [H]", "bond_dissociation_enthalpy_kcal_per_mol": 114.5}

**Proton affinity**

{"substituent": "nitro", "molecule": "O=[N+]([O-])COCc1ccccc1", "product": "O=[N+]([O-])C[OH+]Cc1ccccc1", "proton_affinity_kcal_per_mol": 186.3}
{"substituent": "fluoro", "molecule": "FCOCc1ccccc1", "product": "FC[OH+]Cc1ccccc1", "proton_affinity_kcal_per_mol": 188.8}
{"substituent": "chloro", "molecule": "ClCOCc1ccccc1", "product": "ClC[OH+]Cc1ccccc1", "proton_affinity_kcal_per_mol": 189.1}
{"substituent": "ethynyl", "molecule": "C#CCOCc1ccccc1", "product": "C#CC[OH+]Cc1ccccc1", "proton_affinity_kcal_per_mol": 197.3}
{"substituent": "methylthio", "molecule": "CSCOCc1ccccc1", "product": "CSC[OH+]Cc1ccccc1", "proton_affinity_kcal_per_mol": 199.6}
{"substituent": "carboxy", "molecule": "O=C(O)COCc1ccccc1", "product": "O=C(O)C[OH+]Cc1ccccc1", "proton_affinity_kcal_per_mol": 200.0}
{"substituent": "formyl", "molecule": "O=CCOCc1ccccc1", "product": "O=CC[OH+]Cc1ccccc1", "proton_affinity_kcal_per_mol": 200.6}
{"substituent": "methyl", "molecule": "CCOCc1ccccc1", "product": "CC[OH+]Cc1ccccc1", "proton_affinity_kcal_per_mol": 201.3}
{"substituent": "ethyl", "molecule": "CCCOCc1ccccc1", "product": "CCC[OH+]Cc1ccccc1", "proton_affinity_kcal_per_mol": 202.5}
{"substituent": "methoxycarbonyl", "molecule": "COC(=O)COCc1ccccc1", "product": "COC(=O)C[OH+]Cc1ccccc1", "proton_affinity_kcal_per_mol": 204.8}
{"substituent": "acetyl", "molecule": "CC(=O)COCc1ccccc1", "product": "CC(=O)C[OH+]Cc1ccccc1", "proton_affinity_kcal_per_mol": 206.2}
{"substituent": "benzyl", "molecule": "c1ccc(CCOCc2ccccc2)cc1", "product": "c1ccc(CC[OH+]Cc2ccccc2)cc1", "proton_affinity_kcal_per_mol": 207.3}